Geometry and vibrations, computed (gas phase, Å, at the energy minimum)

O=C(O)CC(=O)O/N=C/C1CCC1, C8H11NO4:

24
O=C(O)CC(=O)O/N=C/C1CCC1
O -3.26 2.20 -3.42
C -2.44 1.35 -3.63
O -2.26 0.83 -4.85
C -1.57 0.84 -2.49
C -0.58 -0.25 -2.79
O -0.41 -0.75 -3.88
O 0.17 -0.73 -1.78
N -0.08 -0.10 -0.52
C 0.69 -0.62 0.35
C 0.64 -0.14 1.75
C 0.51 -1.20 2.87
C 1.49 -0.36 3.72
C 1.98 0.29 2.41
H -1.55 0.16 -4.79
H -2.23 0.52 -1.69
H -1.03 1.70 -2.08
H 1.38 -1.41 0.07
H -0.12 0.63 1.85
H 0.96 -2.14 2.57
H -0.49 -1.39 3.26
H 2.22 -0.89 4.32
H 0.96 0.36 4.34
H 2.81 -0.26 1.98
H 2.21 1.36 2.40

Frequencies (harmonic, cm-1): 24, 44, 61, 72, 85, 120, 138, 230, 242, 252, 368, 409, 412, 438, 469, 579, 611, 639, 659, 714, 788, 818, 837, 873, 914, 921, 935, 946, 966, 988, 988, 1001, 1049, 1111, 1179, 1211, 1218, 1233, 1258, 1261, 1263, 1274, 1282, 1286, 1326, 1378, 1401, 1425, 1466, 1484, 1493, 1518, 1686, 1781, 1841, 3061, 3063, 3078, 3093, 3095, 3119, 3129, 3132, 3133, 3145, 3498
Zero-point energy: 119.4 kcal/mol
Entropy at 298.15 K (vibrations below 60 cm^-1 counted as 60): 480.8 J/(mol K)
Rotational constants (GHz): 2.146, 0.269, 0.248

O=C(O)CC(=O)O/N=C\C1CCC1, C8H11NO4:

24
O=C(O)CC(=O)O/N=C\C1CCC1
O -2.65 2.15 0.96
C -2.35 1.68 2.02
O -3.23 1.10 2.86
C -0.97 1.71 2.62
C 0.10 1.95 1.58
O 0.79 2.92 1.55
O 0.28 1.00 0.63
N -0.57 -0.13 0.80
C -0.42 -0.92 -0.19
C 0.50 -0.73 -1.35
C 0.59 -1.84 -2.41
C 2.11 -1.55 -2.51
C 2.03 -0.89 -1.12
H -4.09 1.17 2.43
H -0.92 2.53 3.33
H -0.79 0.77 3.15
H -1.03 -1.81 -0.12
H 0.31 0.24 -1.81
H -0.01 -1.74 -3.31
H 0.41 -2.82 -1.97
H 2.32 -0.82 -3.28
H 2.78 -2.40 -2.63
H 2.22 -1.61 -0.32
H 2.59 0.02 -0.93

Frequencies (harmonic, cm-1): 22, 28, 39, 80, 94, 121, 150, 173, 237, 282, 350, 379, 458, 527, 557, 571, 579, 603, 663, 684, 735, 780, 810, 889, 906, 917, 920, 940, 962, 964, 986, 992, 1063, 1122, 1154, 1165, 1199, 1212, 1244, 1248, 1260, 1271, 1282, 1284, 1313, 1340, 1369, 1415, 1452, 1486, 1493, 1519, 1692, 1824, 1842, 3057, 3068, 3074, 3081, 3094, 3122, 3134, 3148, 3156, 3163, 3772
Zero-point energy: 119.4 kcal/mol
Entropy at 298.15 K (vibrations below 60 cm^-1 counted as 60): 477.8 J/(mol K)
Rotational constants (GHz): 1.610, 0.401, 0.349